# Heats of reaction (calculated, gas phase, 298.15 K, ±0.02 to 0.05 eV)

| reaction | reaction enthalpy (eV) |
| --- | --- |
| CN(C)c1cccc2ccc(C(C)(C)C)cc12 + ClCl (chlorine) = CN(C)c1c(Cl)ccc2ccc(C(C)(C)C)cc12 + Cl (hydrogen chloride) | -1.145 |
| CN(C)c1cccc2ccc(C(C)(C)C)cc12 + C (methane) = CC (ethane) + CC(C)c1ccc2cccc(N(C)C)c2c1 | 0.175 |
| CN(C)c1cccc2ccc(C(C)(C)C)cc12 + ClCl (chlorine) = CN(CCl)c1cccc2ccc(C(C)(C)C)cc12 + Cl (hydrogen chloride) | -1.460 |
| CN(C)c1cccc2ccc(C(C)(C)C)cc12 + ClCl (chlorine) = CN(C)c1cccc2ccc(C(C)(C)C)c(Cl)c12 + Cl (hydrogen chloride) | -0.690 |
| CN(C)c1cccc2ccc(C(C)(C)C)cc12 + O[N+](=O)[O-] (nitric acid) = CN(C)c1cc([N+](=O)[O-])cc2ccc(C(C)(C)C)cc12 + O (water) | -1.388 |
| CN(C)c1cccc2ccc(C(C)(C)C)cc12 + ClCl (chlorine) = CN(C)c1cccc2ccc(C(C)(C)CCl)cc12 + Cl (hydrogen chloride) | -1.243 |
| CN(C)c1cccc2ccc(C(C)(C)C)cc12 + O[N+](=O)[O-] (nitric acid) = CN(C)c1cccc2cc([N+](=O)[O-])c(C(C)(C)C)cc12 + O (water) | -1.040 |
| N#CCC(=S)CBr + ClCl (chlorine) = N#CC(Cl)C(=S)CBr + Cl (hydrogen chloride) | -0.899 |
| N#CCC(=S)CBr + Cl (hydrogen chloride) = N#CCC(=S)CCl + Br (hydrogen bromide) | 0.123 |
| N#CCC(=S)CBr + C (methane) = CBr (bromomethane) + CC(=S)CC#N | 0.062 |
| N#CCC(=S)CBr + N (ammonia) = N#CCC(=S)CN + Br (hydrogen bromide) | 0.132 |
| N#CCC(=S)CBr + C (methane) = CC#N (acetonitrile) + CC(=S)CBr | -0.081 |
| N#CCC(=S)CBr + O (water) = NC(=O)CC(=S)CBr | -0.877 |
| N#CCC(=S)CBr + ClCl (chlorine) = N#CCC(=S)C(Cl)Br + Cl (hydrogen chloride) | -1.001 |
| CS(=O)(=O)C1CC1C=CCl + C (methane) = C=CCl (vinyl chloride) + CC1CC1S(C)(=O)=O | 0.238 |
| CS(=O)(=O)C1CC1C=CCl + [H][H] (hydrogen) = CC(C=CCl)CS(C)(=O)=O | -1.463 |
| CS(=O)(=O)C1CC1C=CCl + Cl (hydrogen chloride) = CS(=O)(=O)C1CC1CC(Cl)Cl | -0.543 |
| CS(=O)(=O)C1CC1C=CCl + ClCl (chlorine) = O=S(=O)(CCl)C1CC1C=CCl + Cl (hydrogen chloride) | -1.006 |
| CS(=O)(=O)C1CC1C=CCl + ClCl (chlorine) = CS(=O)(=O)C1(Cl)CC1C=CCl + Cl (hydrogen chloride) | -1.094 |
| CS(=O)(=O)C1CC1C=CCl + Br (hydrogen bromide) = CS(=O)(=O)C1CC1C(Br)CCl | -0.743 |
| CS(=O)(=O)C1CC1C=CCl + BrBr (bromine) = CS(=O)(=O)C1CC1C(Br)C(Cl)Br | -1.045 |
| CS(=O)(=O)C1CC1C=CCl + Cl (hydrogen chloride) = CS(=O)(=O)C1CC1C(Cl)CCl | -0.632 |
| FCCCCCC(F)(F)F + C (methane) = CCCCCCF + FC(F)F (fluoroform) | 0.450 |
| FCCCCCC(F)(F)F + C (methane) = CCC(F)(F)F + CCCCF | 0.103 |
| FCCCCCC(F)(F)F + ClCl (chlorine) = FCC(Cl)CCCC(F)(F)F + Cl (hydrogen chloride) | -1.266 |
| FCCCCCC(F)(F)F + ClCl (chlorine) = FCCC(Cl)CCC(F)(F)F + Cl (hydrogen chloride) | -1.367 |
| NC(Cl)C(=O)NCC(=O)O = CNC(=O)C(N)Cl + O=C=O (carbon dioxide) | -0.267 |
| NC(Cl)C(=O)NCC(=O)O + ClCl (chlorine) = NC(Cl)(Cl)C(=O)NCC(=O)O + Cl (hydrogen chloride) | -1.144 |
| NC(Cl)C(=O)NCC(=O)O + C (methane) = CC(N)Cl + O=CNCC(=O)O | 0.215 |
| NC(Cl)C(=O)NCC(=O)O + ClCl (chlorine) = NC(Cl)C(=O)NC(Cl)C(=O)O + Cl (hydrogen chloride) | -1.044 |
| NC(Cl)C(=O)NCC(=O)O + CN (methylamine) = CNC(=O)CNC(=O)C(N)Cl + O (water) | -0.343 |
| NC(Cl)C(=O)NCC(=O)O + CO (methanol) = COC(=O)CNC(=O)C(N)Cl + O (water) | -0.230 |
| NC(Cl)C(=O)NCC(=O)O + O (water) = NC(Cl)C(=O)O + NCC(=O)O (glycine) | 0.334 |
| NC(Cl)C(=O)NCC(=O)O + O (water) = NC(O)C(=O)NCC(=O)O + Cl (hydrogen chloride) | -0.022 |
| O=C(O)CC(=O)C(F)F + NO (hydroxylamine) = O=C(O)CC(=NO)C(F)F + O (water) | -0.654 |
| O=C(O)CC(=O)C(F)F + CN (methylamine) = CNC(=O)CC(=O)C(F)F + O (water) | -0.340 |
| O=C(O)CC(=O)C(F)F + ClCl (chlorine) = O=C(O)C(Cl)C(=O)C(F)F + Cl (hydrogen chloride) | -0.907 |
| O=C(O)CC(=O)C(F)F = CC(=O)C(F)F + O=C=O (carbon dioxide) | -0.469 |
| O=C(O)CC(=O)C(F)F + [H][H] (hydrogen) = O=C(O)CC(O)C(F)F | -1.071 |
| O=C(O)CC(=O)C(F)F + CN (methylamine) = CN=C(CC(=O)O)C(F)F + O (water) | -0.262 |
| O=C(O)CC(=O)C(F)F + O (water) = O=C(O)CC(O)(O)C(F)F | -0.610 |
| O=C(O)CC(=O)C(F)F + ClCl (chlorine) = O=C(O)CC(=O)C(F)(F)Cl + Cl (hydrogen chloride) | -1.195 |
| Cc1ccc(C2C=CC(F)C=C2)cc1 + [H][H] (hydrogen) = Cc1ccc(C2C=CC(F)CC2)cc1 | -1.217 |
| Cc1ccc(C2C=CC(F)C=C2)cc1 + O[N+](=O)[O-] (nitric acid) = Cc1ccc(C2C=CC(F)C=C2)c([N+](=O)[O-])c1 + O (water) | -1.224 |
| Cc1ccc(C2C=CC(F)C=C2)cc1 + ClCl (chlorine) = Cc1ccc(C2C=CC(F)C=C2)cc1Cl + Cl (hydrogen chloride) | -1.316 |
| Cc1ccc(C2C=CC(F)C=C2)cc1 + BrBr (bromine) = Cc1ccc(C2C=CC(F)C(Br)C2Br)cc1 | -1.180 |
| Cc1ccc(C2C=CC(F)C=C2)cc1 + O (water) = Cc1ccc(C2C=CC(F)C(O)C2)cc1 | -0.459 |
| Cc1ccc(C2C=CC(F)C=C2)cc1 + ClCl (chlorine) = Cc1ccc(C2C=CC(F)C=C2)c(Cl)c1 + Cl (hydrogen chloride) | -1.274 |
| Cc1ccc(C2C=CC(F)C=C2)cc1 + ClCl (chlorine) = FC1C=CC(c2ccc(CCl)cc2)C=C1 + Cl (hydrogen chloride) | -1.180 |
| Cc1ccc(C2C=CC(F)C=C2)cc1 + Cl (hydrogen chloride) = Cc1ccc(C2C=CC(F)CC2Cl)cc1 | -0.627 |
| CCc1ncc[nH]1 + O[N+](=O)[O-] (nitric acid) = CCc1ncc([N+](=O)[O-])[nH]1 + O (water) | -1.269 |
| CCc1ncc[nH]1 + ClCl (chlorine) = CCc1ncc(Cl)[nH]1 + Cl (hydrogen chloride) | -1.133 |
| CCc1ncc[nH]1 + O[N+](=O)[O-] (nitric acid) = CCc1nc([N+](=O)[O-])c[nH]1 + O (water) | -1.255 |
| CCc1ncc[nH]1 + ClCl (chlorine) = CCc1nc(Cl)c[nH]1 + Cl (hydrogen chloride) | -1.215 |
| CCc1ncc[nH]1 + ClCl (chlorine) = CC(Cl)c1ncc[nH]1 + Cl (hydrogen chloride) | -1.324 |
| CCc1ncc[nH]1 + C (methane) = CC (ethane) + Cc1ncc[nH]1 | 0.096 |
| CCc1ncc[nH]1 + ClCl (chlorine) = ClCCc1ncc[nH]1 + Cl (hydrogen chloride) | -1.294 |
| Nc1ccc(C(Br)c2ccccc2)cc1 + ClCl (chlorine) = Nc1ccc(C(Cl)(Br)c2ccccc2)cc1 + Cl (hydrogen chloride) | -1.056 |
| Nc1ccc(C(Br)c2ccccc2)cc1 + Cl (hydrogen chloride) = Nc1ccc(C(Cl)c2ccccc2)cc1 + Br (hydrogen bromide) | 0.096 |
| Nc1ccc(C(Br)c2ccccc2)cc1 + ClCl (chlorine) = Nc1ccc(C(Br)c2ccccc2)c(Cl)c1 + Cl (hydrogen chloride) | -1.283 |
| Nc1ccc(C(Br)c2ccccc2)cc1 + N (ammonia) = Nc1ccc(C(N)c2ccccc2)cc1 + Br (hydrogen bromide) | 0.159 |
| Nc1ccc(C(Br)c2ccccc2)cc1 + C (methane) = Cc1ccccc1 (toluene) + Nc1ccc(CBr)cc1 | 0.120 |
| Nc1ccc(C(Br)c2ccccc2)cc1 + C (methane) = BrCc1ccccc1 + Cc1ccc(N)cc1 | 0.165 |
| Nc1ccc(C(Br)c2ccccc2)cc1 + O[N+](=O)[O-] (nitric acid) = Nc1ccc(C(Br)c2ccccc2[N+](=O)[O-])cc1 + O (water) | -1.200 |
| Nc1ccc(C(Br)c2ccccc2)cc1 + O[N+](=O)[O-] (nitric acid) = Nc1ccc(C(Br)c2cccc([N+](=O)[O-])c2)cc1 + O (water) | -1.333 |
| COC(=O)c1cc(O)no1 + C (methane) = COC=O (methyl formate) + Cc1cc(O)no1 | 0.102 |
| COC(=O)c1cc(O)no1 + O[N+](=O)[O-] (nitric acid) = COC(=O)c1onc(O)c1[N+](=O)[O-] + O (water) | -0.827 |
| COC(=O)c1cc(O)no1 + O (water) = CO (methanol) + O=C(O)c1cc(O)no1 | 0.240 |
| COC(=O)c1cc(O)no1 + ClCl (chlorine) = COC(=O)c1onc(O)c1Cl + Cl (hydrogen chloride) | -0.969 |
| COC(=O)c1cc(O)no1 + ClCl (chlorine) = O=C(OCCl)c1cc(O)no1 + Cl (hydrogen chloride) | -1.179 |
| CN(C)c1c[nH]c2ccccc12 + ClCl (chlorine) = CN(C)c1c[nH]c2c(Cl)cccc12 + Cl (hydrogen chloride) | -1.331 |
| CN(C)c1c[nH]c2ccccc12 + O[N+](=O)[O-] (nitric acid) = CN(C)c1c[nH]c2cc([N+](=O)[O-])ccc12 + O (water) | -1.405 |
| CN(C)c1c[nH]c2ccccc12 + O[N+](=O)[O-] (nitric acid) = CN(C)c1c([N+](=O)[O-])[nH]c2ccccc12 + O (water) | -1.212 |
| CN(C)c1c[nH]c2ccccc12 + ClCl (chlorine) = CN(C)c1c[nH]c2cc(Cl)ccc12 + Cl (hydrogen chloride) | -1.285 |
| CN(C)c1c[nH]c2ccccc12 + ClCl (chlorine) = CN(CCl)c1c[nH]c2ccccc12 + Cl (hydrogen chloride) | -1.491 |
| NCCC(O)=CS + ClCl (chlorine) = NC(Cl)CC(O)=CS + Cl (hydrogen chloride) | -1.480 |
| NCCC(O)=CS + [H][H] (hydrogen) = NCCC(O)CS | -0.987 |
| NCCC(O)=CS + Br (hydrogen bromide) = NCCC(O)(Br)CS | -0.751 |
| NCCC(O)=CS + C=CC=C (1,3-butadiene) = NCCC1(O)CC=CCC1S | -1.444 |
| NCCC(O)=CS + C (methane) = CCCN + OC=CS | 0.431 |
| NCCC(O)=CS + O (water) = NCCC(O)C(O)S | -0.259 |
| NCCC(O)=CS + ClCl (chlorine) = NCC(Cl)C(O)=CS + Cl (hydrogen chloride) | -1.217 |
| NCCC(O)=CS + BrBr (bromine) = NCCC(O)(Br)C(S)Br | -0.911 |